Geometry, computed (isolated molecules, Å, at the energy minimum)

19
C6H10BrNO
H -2.095 1.186 0.395
H 2.421 -1.614 -2.445
H 1.042 -1.992 -0.458
C -1.973 0.194 0.847
H -2.446 -0.951 -0.613
C 1.387 1.414 0.986
C 0.378 0.714 1.500
H -0.428 -1.228 1.149
C 1.648 -0.932 -2.142
N -0.196 -0.328 -0.688
H 1.665 1.338 -0.057
H -0.224 0.560 -1.174
H 0.144 0.811 2.555
Br 1.433 0.575 -3.255
H 1.971 2.077 1.606
H -2.257 0.266 1.895
C -0.511 -0.222 0.728
O -2.829 -0.751 0.248
C 0.869 -1.118 -1.074

Structure: C=C[C@@H](CO)N/C=C\Br

22
C7H13NO
H 1.353 1.860 -0.229
O -1.946 1.842 0.332
H -0.583 -0.975 -1.368
N 0.389 0.279 0.689
H -0.534 -0.032 0.949
C 1.203 -2.002 0.888
H -0.137 -3.645 1.210
H -0.673 -0.352 -3.107
H -2.179 1.516 -0.542
H -0.086 -2.508 2.548
C -0.438 -0.165 -2.069
H -0.642 3.279 -0.414
C 0.369 1.380 -0.248
C -0.052 -2.589 1.459
H -0.387 2.719 1.252
H -0.945 -2.092 1.073
C -0.649 2.406 0.244
C 0.048 1.012 -1.676
H 0.206 1.798 -2.409
H 2.276 -0.370 0.111
C 1.340 -0.719 0.529
H 2.067 -2.642 0.780

Structure: C=C[C@@H](CO)N/C=C\C

23
C7H12N2O2
H -0.933 -0.193 -1.387
H 1.291 2.976 -0.645
C 0.862 2.102 -0.164
H 1.021 -0.679 0.786
C -0.038 2.257 0.805
C -0.578 -0.673 -0.482
C 2.866 0.646 -0.298
O -3.152 -1.211 -1.448
H 1.305 0.748 -1.746
H -3.112 -3.256 0.931
N -3.531 -2.632 0.267
C -1.415 -1.520 0.147
H -0.501 1.405 1.285
N 0.698 -0.375 -0.119
O 3.045 0.546 1.104
H -0.354 3.241 1.118
C 1.387 0.775 -0.655
H 3.263 -0.274 -0.719
H -4.368 -2.940 -0.194
C -2.741 -1.759 -0.437
H -1.130 -2.025 1.061
H 3.421 1.492 -0.711
H 2.693 1.348 1.501

Structure: C=C[C@@H](CO)N/C=C/C(N)=O

23
C7H12N2O2
H 0.835 2.289 -2.401
H -1.104 -2.199 0.436
N 0.283 0.131 0.107
H -0.926 3.853 -2.637
C -0.924 2.485 -1.091
N -1.332 3.607 -1.755
C 0.808 0.754 -0.966
C 0.764 -1.141 0.609
O -1.575 2.059 -0.133
H 1.714 0.305 -1.355
C 0.831 -1.093 2.110
C -0.081 -2.285 0.058
H 0.349 -1.835 4.013
O -0.061 -2.301 -1.355
H -0.482 -1.493 -1.659
H 1.777 -1.266 0.215
H -0.573 0.543 0.466
C 0.302 1.866 -1.564
H 0.327 -3.241 0.381
H -0.341 -2.788 2.596
H -2.242 3.964 -1.529
C 0.248 -1.952 2.944
H 1.402 -0.262 2.510

Structure: C=C[C@@H](CO)N/C=C\C(N)=O

29
C10H17NO
C -1.459 0.563 1.585
H 0.598 -1.567 -2.329
H 3.086 -2.298 -3.041
N -1.849 0.198 0.251
C 2.444 -0.453 -2.057
H 2.852 0.214 -1.296
H 2.523 -2.139 -0.030
H -0.330 2.145 2.626
C 3.202 -1.797 -2.080
H 0.846 -0.124 0.384
H -3.311 2.278 1.772
H -0.780 -0.199 1.989
C 2.182 -2.325 -1.050
C -0.981 -0.414 -0.626
C -0.766 1.901 1.662
H 2.327 0.098 -2.988
H 1.843 -3.356 -1.130
H -1.463 -0.799 -1.517
C 1.207 -1.205 -1.498
H -2.409 0.892 3.487
O -3.710 1.421 1.953
H -2.833 0.105 0.085
H -1.103 2.527 -0.311
C 0.348 -0.539 -0.486
C -2.697 0.584 2.478
H -0.200 3.726 0.781
H 4.254 -1.795 -1.804
C -0.692 2.772 0.658
H -3.129 -0.414 2.532

Structure: C=C[C@@H](CO)N/C=C/C1CCC1

22
C7H12FNO
H 1.937 0.839 3.625
H -0.417 1.818 -1.342
F 1.905 1.506 1.725
H -3.113 0.360 -1.241
H -0.242 -0.192 3.465
H -0.234 -0.845 -3.117
H 1.161 -0.040 -2.389
H 2.458 -0.304 2.370
C -1.101 0.979 -1.256
H -2.826 2.168 -1.489
H -1.244 -0.852 1.382
N 0.378 -0.399 0.155
C -2.415 1.182 -1.333
C 0.326 -0.083 2.554
H -1.255 -1.115 -0.891
C 0.380 -0.793 -2.220
H 1.242 -2.081 -1.100
H 1.119 0.289 0.120
C -0.474 -0.365 -1.035
O 0.941 -2.070 -2.015
C 1.714 0.449 2.636
C -0.240 -0.450 1.396

Structure: C=C[C@@H](CO)N/C=C\CF